Bond lengths and angles of C=Cn1nncc1CC(=C)/C(=C\c1nc(C=O)ns1)B(O)O, computed (gas phase, atoms numbered as in the SMILES, hydrogens last)

bond     length (Å)
C1=C2    1.329
C2-N3    1.409
N3:N4    1.351
N4:N5    1.298
N5:C6    1.362
C6:C7    1.370
C7-C8    1.486
C8-C9    1.515
C9=C10   1.335
C9-C11   1.485
C11=C12  1.347
C12-C13  1.457
C13:N14  1.317
N14:C15  1.361
C15-C16  1.491
C16=O17  1.204
C15:N18  1.316
N18:S19  1.636
C11-B20  1.568
B20-O21  1.361
B20-O22  1.368
C7:N3    1.360
S19:C13  1.728
C1-H23   1.078
C1-H24   1.078
C2-H25   1.080
C6-H26   1.075
C8-H27   1.093
C8-H28   1.093
C10-H29  1.082
C10-H30  1.082
C12-H31  1.083
C16-H32  1.101
O21-H33  0.957
O22-H34  0.958

angle       value (degrees)
C1-C2-N3    123.3
C2-N3-N4    121.7
C2-N3-C7    127.5
N4-N3-C7    110.7
N3-N4-N5    107.5
N4-N5-C6    109.0
N5-C6-C7    109.0
C6-C7-C8    132.5
C6-C7-N3    103.7
C8-C7-N3    123.8
C7-C8-C9    114.7
C8-C9-C10   123.7
C8-C9-C11   114.7
C10-C9-C11  121.6